Bond lengths and angles (computed, gas phase, atoms numbered as in the SMILES, hydrogens last)

C[C@H]1[C@](C)(Cl)N[C@]1(SC(F)(F)F)S(=O)(=O)N[Si](C)(C)C:

bond	length (Å)
C1-C2	1.509
C2-C3	1.548
C3-C4	1.510
C3-Cl5	1.811
C3-N6	1.447
N6-C7	1.444
C7-S8	1.824
S8-C9	1.812
C9-F10	1.337
C9-F11	1.321
C9-F12	1.337
C7-S13	1.814
S13=O14	1.429
S13=O15	1.429
S13-N16	1.609
N16-Si17	1.779
Si17-C18	1.860
Si17-C19	1.856
Si17-C20	1.851
C7-C2	1.561

angle	value (degrees)
C1-C2-C3	120.3
C1-C2-C7	121.9
C3-C2-C7	85.1
C2-C3-C4	117.9
C2-C3-Cl5	112.8
C2-C3-N6	89.3
C4-C3-Cl5	107.8
C4-C3-N6	116.1
Cl5-C3-N6	112.2
C3-N6-C7	93.3
N6-C7-S8	118.9
N6-C7-S13	113.3
N6-C7-C2	88.9
S8-C7-S13	110.2

C[C@H]1[C@](C)(Cl)N[C@@]1(SC(F)(F)F)S(=O)(=O)N[Si](C)(C)C:

bond	length (Å)
C1-C2	1.512
C2-C3	1.551
C3-C4	1.509
C3-Cl5	1.805
C3-N6	1.459
N6-C7	1.451
C7-S8	1.829
S8-C9	1.812
C9-F10	1.336
C9-F11	1.330
C9-F12	1.329
C7-S13	1.812
S13=O14	1.435
S13=O15	1.425
S13-N16	1.609
N16-Si17	1.775
Si17-C18	1.859
Si17-C19	1.858
Si17-C20	1.853
C7-C2	1.560

angle	value (degrees)
C1-C2-C3	118.9
C1-C2-C7	121.3
C3-C2-C7	85.6
C2-C3-C4	118.9
C2-C3-Cl5	112.1
C2-C3-N6	90.0
C4-C3-Cl5	107.7
C4-C3-N6	115.9
Cl5-C3-N6	111.5
C3-N6-C7	93.2
N6-C7-S8	106.3
N6-C7-S13	113.7
N6-C7-C2	89.9
S8-C7-S13	111.4

C[C@@H]1[C@](C)(Cl)N[C@@]1(SC(F)(F)F)S(=O)(=O)N[Si](C)(C)C:

bond	length (Å)
C1-C2	1.508
C2-C3	1.551
C3-C4	1.507
C3-Cl5	1.811
C3-N6	1.453
N6-C7	1.451
C7-S8	1.818
S8-C9	1.813
C9-F10	1.336
C9-F11	1.336
C9-F12	1.321
C7-S13	1.809
S13=O14	1.432
S13=O15	1.426
S13-N16	1.616
N16-Si17	1.772
Si17-C18	1.858
Si17-C19	1.861
Si17-C20	1.853
C7-C2	1.558

angle	value (degrees)
C1-C2-C3	121.8
C1-C2-C7	121.6
C3-C2-C7	85.6
C2-C3-C4	118.5
C2-C3-Cl5	112.6
C2-C3-N6	89.0
C4-C3-Cl5	107.9
C4-C3-N6	115.5
Cl5-C3-N6	112.5
C3-N6-C7	93.3
N6-C7-S8	120.0
N6-C7-S13	111.7
N6-C7-C2	88.8
S8-C7-S13	110.4

OCN1CC[C@H]2CCCC[C@]2(CO[C@@H]2CCC[C@H](B(O)O)CC2)C1:

bond	length (Å)
O1-C2	1.406
C2-N3	1.444
N3-C4	1.462
C4-C5	1.521
C5-C6	1.522
C6-C7	1.524
C7-C8	1.527
C8-C9	1.527
C9-C10	1.529
C10-C11	1.534
C11-C12	1.532
C12-O13	1.412
O13-C14	1.423
C14-C15	1.518
C15-C16	1.527
C16-C17	1.531
C17-C18	1.540
C18-B19	1.584
B19-O20	1.364
B19-O21	1.368
C18-C22	1.538
C22-C23	1.530
C11-C24	1.535
C24-N3	1.458
C11-C6	1.541
C23-C14	1.535

angle	value (degrees)
O1-C2-N3	111.4
C2-N3-C4	111.3
C2-N3-C24	111.3
C4-N3-C24	111.3
N3-C4-C5	111.1
C4-C5-C6	109.9
C5-C6-C7	114.9
C5-C6-C11	110.6
C7-C6-C11	113.8
C6-C7-C8	110.1
C7-C8-C9	111.7
C8-C9-C10	111.5
C9-C10-C11	114.0
C10-C11-C12	111.3

OCN1CC[C@H]2CCCC[C@@]2(CO[C@H]2CCC[C@H](B(O)O)CC2)C1:

bond	length (Å)
O1-C2	1.428
C2-N3	1.430
N3-C4	1.457
C4-C5	1.521
C5-C6	1.530
C6-C7	1.531
C7-C8	1.522
C8-C9	1.522
C9-C10	1.524
C10-C11	1.535
C11-C12	1.530
C12-O13	1.414
O13-C14	1.421
C14-C15	1.523
C15-C16	1.528
C16-C17	1.531
C17-C18	1.537
C18-B19	1.582
B19-O20	1.370
B19-O21	1.363
C18-C22	1.539
C22-C23	1.529
C11-C24	1.531
C24-N3	1.461
C11-C6	1.544
C23-C14	1.522

angle	value (degrees)
O1-C2-N3	115.8
C2-N3-C4	113.1
C2-N3-C24	112.7
C4-N3-C24	111.7
N3-C4-C5	110.2
C4-C5-C6	112.0
C5-C6-C7	111.3
C5-C6-C11	110.4
C7-C6-C11	112.5
C6-C7-C8	112.0
C7-C8-C9	110.1
C8-C9-C10	110.4
C9-C10-C11	114.7
C10-C11-C12	107.9

NCC[P@H]c1ccncc1:

bond	length (Å)
N1-C2	1.461
C2-C3	1.523
C3-P4	1.854
P4-C5	1.826
C5:C6	1.395
C6:C7	1.391
C7:N8	1.335
N8:C9	1.336
C9:C10	1.389
C10:C5	1.395

angle	value (degrees)
N1-C2-C3	110.7
C2-C3-P4	117.2
C3-P4-C5	99.2
P4-C5-C6	123.5
P4-C5-C10	119.5
C6-C5-C10	117.0
C5-C6-C7	119.2
C6-C7-N8	124.0
C7-N8-C9	116.6
N8-C9-C10	123.8
C9-C10-C5	119.4